Calculated geometry (gas phase, Å, at the energy minimum)

24
C6H12N2O2S2
C 0.5233 0.0151 -3.3670
O -0.4113 -2.3993 -3.5962
H 1.9002 -0.0383 1.7216
O 1.0940 -1.8632 -1.6903
S -2.7373 0.5858 -0.3130
C -1.3289 -0.2264 -0.6168
H 1.4281 -0.1889 -3.9339
H -0.2793 0.3362 -4.0241
H 1.8909 1.7322 1.5621
H 0.5419 -0.7802 -0.1095
H 0.7177 0.7518 -2.5916
H -0.4651 -0.9276 2.6705
N -0.2041 -0.1283 0.0955
H -1.5743 0.4339 2.9577
C 1.3086 0.8665 1.8677
H 0.3967 1.8740 3.5860
C -0.5760 0.1558 2.6342
C 0.6447 0.8647 3.2646
C -0.0970 0.6995 1.2721
S 0.0519 -1.4986 -2.5992
N -1.2780 -1.1145 -1.7030
H -0.5676 1.6582 1.0621
H -2.1471 -1.1610 -2.2162
H 1.1678 0.3525 4.0664

Structure: CS(=O)(=O)NC(=S)NC1CCC1

18
C4H9BrN2O2
N 0.6822 -2.0902 -0.3252
H 1.4795 0.7033 -0.4180
C 0.0008 0.3919 1.1173
N -0.0584 2.0682 -0.6764
H -0.6265 2.7102 -0.1381
H -1.4946 -1.1692 1.0742
H 0.4886 2.6330 -1.3113
H 1.4641 1.9265 0.8352
Br -1.7618 -2.3515 -1.6264
O 0.4813 -2.8339 0.6174
H 0.6826 -0.2525 1.6754
C 0.8180 1.3028 0.2093
H -0.5275 0.9950 1.8588
C -1.0403 -0.4580 0.3866
C -0.4562 -1.2138 -0.7807
H -1.8252 0.1734 -0.0245
H -0.0471 -0.5734 -1.5511
O 1.7405 -1.9618 -0.9223

Structure: NCCC[C@H](Br)[N+](=O)[O-]

41
C13H21N3O3S
H 1.2751 2.5402 -2.7420
H -2.8872 1.5494 -0.7848
H -1.4818 1.2390 -2.8629
C -0.7952 1.9922 -2.4670
C 2.5479 -0.5247 1.7031
C 0.4219 0.8383 -0.6712
H 0.5574 -0.4022 -2.4094
S 1.6380 1.6093 0.3731
N 2.1605 -0.1853 2.9791
O 2.3685 2.5907 -0.3665
H -0.1587 -0.2565 1.1247
H 0.6804 1.4503 -4.0003
N 2.4247 -2.3848 2.9591
H -1.3379 -2.7832 0.7954
H 3.0202 -2.5118 0.8971
H 0.2361 -1.2974 -0.2466
O -2.4619 -3.0992 -0.8388
O 0.9930 1.9761 1.6031
C -0.2351 -0.3584 0.0392
H 1.7695 -1.3708 4.7108
C 0.6230 1.6896 -2.9397
H -3.6752 -0.8967 0.2454
H -3.3814 -3.0519 -1.1060
C 2.7083 -1.8824 1.7119
C 1.0262 0.5168 -2.0503
C -0.7293 1.8719 -0.9370
H 1.8421 0.7321 3.2452
H -1.1594 2.9692 -2.7807
H -1.8250 -0.5987 -1.3848
C -2.6348 -1.0795 0.5329
H 2.1000 0.3427 -2.0055
H -2.0298 1.5538 0.7604
C -1.7123 -0.2579 -0.3518
H -0.4948 2.8444 -0.5045
H -2.5329 -0.7447 1.5703
C 2.0819 -1.3428 3.6816
H -3.0285 -3.1035 1.1588
C -2.3581 -2.5726 0.4781
H 3.6737 0.7371 0.4918
C -1.9647 1.2482 -0.2870
N 2.7352 0.4135 0.6756

Structure: O=S(=O)(Nc1cnc[nH]1)[C@]12CCC[C@H]1C[C@H](CCO)C2